**Computed acidities of C=C(C)CC(=O)OC(=O)Cc1ccccc1 (isolated molecules, 298.15 K, machine-learned potential, ±0.6 kcal/mol)**

ion formed                       atom  deprotonation enthalpy (kcal/mol)
C=C(C)CC(=O)OC(=O)[CH-]c1ccccc1  C     340.3
C=C(C)[CH-]C(=O)OC(=O)Cc1ccccc1  C     341.9